Reaction energies, calculated (gas phase, 298.15 K, machine-learned potential, ±3 kJ/mol)

reaction	ΔH (kJ/mol)	ΔG (kJ/mol)
COC(=O)c1cocc1C(=O)O + C ⇌ COC=O + Cc1cocc1C(=O)O	35	22
C=COCC(C)(C)C + [H][H] ⇌ CCOCC(C)(C)C	-111	-78